Molecules relaxed and distorted: calculated positions (Å); atoms in the order of the SMILES, hydrogens last

O/C=C\C=C\CCO:

272.8 kJ/mol higher:
atom x y z
O1 3.512 0.789 -1.104
C2 2.274 1.303 -1.788
C3 1.071 1.178 -1.420
C4 0.572 0.509 -0.123
C5 -0.735 0.434 0.316
C6 -1.214 -0.255 1.533
C7 -2.044 -1.439 1.121
O8 -1.183 -2.447 0.399
H9 3.153 0.420 -0.259
H10 2.579 1.764 -2.651
H11 0.430 1.616 -2.062
H12 1.302 0.129 0.540
H13 -1.414 0.961 -0.495
H14 -2.049 0.519 1.928
H15 -0.448 -0.289 2.027
H16 -2.694 -1.309 0.318
H17 -2.379 -1.900 2.004
H18 -0.731 -2.076 -0.337

Relaxed:
atom x y z
O1 3.427 0.797 -1.025
C2 2.360 1.275 -1.714
C3 1.069 1.192 -1.362
C4 0.563 0.565 -0.157
C5 -0.737 0.506 0.177
C6 -1.262 -0.176 1.398
C7 -1.986 -1.470 1.040
O8 -1.116 -2.416 0.446
H9 3.126 0.378 -0.215
H10 2.672 1.755 -2.628
H11 0.351 1.633 -2.040
H12 1.270 0.120 0.538
H13 -1.467 0.941 -0.500
H14 -1.961 0.479 1.924
H15 -0.442 -0.409 2.080
H16 -2.830 -1.251 0.378
H17 -2.376 -1.942 1.938
H18 -0.663 -1.975 -0.278

O=C(/C=C(\O)c1ccccc1)CCCl:

44.9 kJ/mol higher:
atom x y z
O1 -1.343 -0.375 2.461
C2 -1.618 0.174 1.393
C3 -0.718 0.220 0.301
C4 0.515 -0.384 0.392
O5 0.931 -0.970 1.498
C6 1.569 -0.389 -0.707
C7 1.414 0.487 -1.777
C8 2.367 0.459 -2.814
C9 3.430 -0.505 -2.731
C10 3.514 -1.335 -1.643
C11 2.535 -1.271 -0.625
C12 -3.001 0.810 1.195
C13 -3.795 0.822 2.472
Cl14 -5.404 1.579 2.178
H15 -1.044 0.648 -0.625
H16 0.178 -0.924 2.111
H17 0.617 1.171 -1.844
H18 2.289 1.076 -3.668
H19 4.149 -0.508 -3.552
H20 4.360 -2.028 -1.593
H21 2.628 -1.965 0.194
H22 -2.837 1.855 0.878
H23 -3.488 0.320 0.383
H24 -3.310 1.325 3.285
H25 -3.971 -0.254 2.762

Relaxed:
atom x y z
O1 -1.349 -0.372 2.472
C2 -1.630 0.168 1.391
C3 -0.715 0.196 0.280
C4 0.522 -0.377 0.382
O5 0.913 -0.989 1.491
C6 1.519 -0.395 -0.702
C7 1.424 0.471 -1.795
C8 2.372 0.428 -2.807
C9 3.423 -0.481 -2.742
C10 3.527 -1.341 -1.654
C11 2.584 -1.296 -0.636
C12 -2.978 0.823 1.207
C13 -3.798 0.792 2.477
Cl14 -5.380 1.576 2.201
H15 -1.025 0.658 -0.642
H16 0.153 -0.914 2.128
H17 0.624 1.195 -1.846
H18 2.292 1.107 -3.643
H19 4.160 -0.514 -3.532
H20 4.343 -2.046 -1.598
H21 2.661 -1.958 0.213
H22 -2.830 1.852 0.873
H23 -3.506 0.311 0.400
H24 -3.309 1.329 3.281
H25 -3.995 -0.224 2.802

O=C(O)/C=C/CS:

Relaxed:
atom x y z
O1 0.426 2.550 0.380
C2 -0.360 1.747 0.813
O3 -1.402 2.096 1.598
C4 -0.335 0.290 0.576
C5 0.619 -0.251 -0.184
C6 0.700 -1.705 -0.484
S7 0.504 -2.028 -2.265
H8 -1.349 3.054 1.704
H9 -1.110 -0.305 1.039
H10 1.361 0.398 -0.633
H11 1.691 -2.094 -0.250
H12 -0.034 -2.273 0.082
H13 -0.712 -1.482 -2.374

45.3 kJ/mol higher:
atom x y z
O1 0.363 2.486 0.414
C2 -0.360 1.747 0.813
O3 -1.402 2.096 1.598
C4 -0.335 0.290 0.576
C5 0.619 -0.251 -0.184
C6 0.700 -1.705 -0.484
S7 0.504 -2.028 -2.265
H8 -1.349 3.054 1.704
H9 -1.110 -0.305 1.039
H10 1.361 0.398 -0.633
H11 1.691 -2.094 -0.250
H12 -0.034 -2.273 0.082
H13 -0.712 -1.482 -2.374

O=C(O)/C=C/COO:

Relaxed:
atom x y z
O1 -0.722 2.450 -1.367
C2 -0.450 2.083 -0.252
O3 -0.534 2.899 0.820
C4 0.006 0.733 0.134
C5 0.150 -0.203 -0.802
C6 0.615 -1.597 -0.543
O7 0.902 -1.872 0.812
O8 -0.382 -1.927 1.494
H9 -0.836 3.751 0.482
H10 0.204 0.540 1.177
H11 -0.077 0.052 -1.832
H12 1.564 -1.773 -1.053
H13 -0.112 -2.318 -0.924
H14 -0.329 -2.818 1.857

593.1 kJ/mol higher:
atom x y z
O1 -0.909 2.445 -1.324
C2 -0.510 1.891 -0.326
O3 -0.545 2.917 0.654
C4 0.103 0.677 0.371
C5 0.248 -0.239 -0.749
C6 0.711 -1.584 -0.624
O7 0.712 -1.902 0.701
O8 -0.434 -1.784 1.342
H9 -0.800 3.677 0.220
H10 0.229 0.338 1.132
H11 0.027 0.109 -1.813
H12 1.592 -1.710 -1.002
H13 -0.101 -2.494 -0.925
H14 -0.094 -2.741 1.681

C=C[C@@H](CF)O/C=C/Br:

125.3 kJ/mol higher:
atom x y z
C1 0.869 -1.181 -1.663
C2 -0.024 -0.725 -0.945
C3 -0.372 0.472 -0.266
C4 -1.382 1.291 -1.036
F5 -1.447 2.570 -0.522
O6 -0.900 0.348 1.049
C7 -0.049 -0.025 2.033
C8 1.233 -0.366 1.903
Br9 2.236 -0.815 3.432
H10 0.948 -2.142 -2.150
H11 1.685 -0.485 -1.805
H12 -0.993 -1.575 -0.769
H13 0.573 1.024 -0.230
H14 -2.372 0.841 -0.955
H15 -1.085 1.355 -2.082
H16 -0.538 -0.015 2.997
H17 1.779 -0.430 0.980

Relaxed:
atom x y z
C1 0.869 -1.181 -1.663
C2 -0.185 -0.867 -0.916
C3 -0.372 0.472 -0.266
C4 -1.382 1.291 -1.036
F5 -1.447 2.570 -0.522
O6 -0.900 0.348 1.049
C7 -0.049 -0.025 2.033
C8 1.233 -0.366 1.903
Br9 2.236 -0.815 3.432
H10 0.948 -2.142 -2.150
H11 1.685 -0.485 -1.805
H12 -0.993 -1.575 -0.769
H13 0.573 1.024 -0.230
H14 -2.372 0.841 -0.955
H15 -1.085 1.355 -2.082
H16 -0.538 -0.015 2.997
H17 1.779 -0.430 0.980

C=CO[C@@H](/C=C/Cl)c1ccc(N)cc1:

Relaxed:
atom x y z
C1 0.008 -3.132 -0.395
C2 -1.175 -2.831 0.140
O3 -1.880 -1.676 0.032
C4 -1.333 -0.662 -0.811
C5 -2.483 0.258 -1.108
C6 -2.438 1.572 -0.930
Cl7 -3.773 2.597 -1.314
C8 -0.144 0.023 -0.192
C9 0.903 0.474 -0.989
C10 1.982 1.154 -0.440
C11 2.038 1.391 0.935
N12 3.091 2.121 1.488
C13 0.990 0.936 1.737
C14 -0.088 0.264 1.179
H15 0.410 -4.116 -0.213
H16 0.594 -2.442 -0.980
H17 -1.720 -3.537 0.751
H18 -1.021 -1.134 -1.752
H19 -3.379 -0.208 -1.499
H20 -1.581 2.100 -0.541
H21 0.880 0.291 -2.057
H22 2.786 1.500 -1.076
H23 3.260 1.934 2.462
H24 3.943 2.092 0.954
H25 1.020 1.113 2.805
H26 -0.891 -0.087 1.812

67.5 kJ/mol higher:
atom x y z
C1 0.008 -3.132 -0.395
C2 -1.241 -2.916 0.214
O3 -1.880 -1.676 0.032
C4 -1.333 -0.662 -0.811
C5 -2.483 0.258 -1.108
C6 -2.438 1.572 -0.930
Cl7 -3.773 2.597 -1.314
C8 -0.144 0.023 -0.192
C9 0.903 0.474 -0.989
C10 1.982 1.154 -0.440
C11 2.038 1.391 0.935
N12 3.091 2.121 1.488
C13 0.990 0.936 1.737
C14 -0.088 0.264 1.179
H15 0.410 -4.116 -0.213
H16 0.594 -2.442 -0.980
H17 -1.720 -3.537 0.751
H18 -1.021 -1.134 -1.752
H19 -3.379 -0.208 -1.499
H20 -1.581 2.100 -0.541
H21 0.880 0.291 -2.057
H22 2.786 1.500 -1.076
H23 3.260 1.934 2.462
H24 3.943 2.092 0.954
H25 1.020 1.113 2.805
H26 -0.891 -0.087 1.812